## Electron affinities of radicals, calculated (isolated molecules, 298.15 K, ±1.9 kJ/mol)

| radical | anion | electron affinity (kJ/mol) |
| --- | --- | --- |
| CC(C)(C)[CH]C(=O)F | CC(C)(C)[CH-]C(=O)F | 196.8 |
| CPCC[O] | CPCC[O-] | 202.9 |
| CC([S])CC[N+](=O)[O-] | CC([S-])CC[N+](=O)[O-] | 253.5 |
| Fc1cc(F)c([S])cn1 | Fc1cc(F)c([S-])cn1 | 276.2 |
| O=NC([S])CCCO | O=NC([S-])CCCO | 296.2 |